Distorted molecules, computed positions (Å) and forces (meV/Å, ±9). Atoms in the order of the SMILES, hydrogens last

# O=C(O)CC(=O)C(=O)C[N+](=O)[O-]

Energy above the relaxed shape: 6690 meV

17
positions, forces
O -2.135 -0.432 0.103 -2949 -9167 17033
C -2.008 0.048 -0.811 3659 12465 -21456
O -2.939 0.934 -1.635 -1429 -2981 4366
C -0.636 0.257 -1.826 -3495 -3396 3944
C 0.307 -0.375 -0.990 3625 -2634 -397
O 0.940 -1.378 -1.232 -177 -1487 -1126
C 0.786 0.260 0.250 2670 -20329 -1525
O 0.578 1.269 0.381 -3843 24260 3830
C 1.347 -0.672 1.291 3847 -2472 1407
N 1.958 0.107 2.554 -14347 -3366 477
O 1.089 0.529 3.391 978 -1773 -94
O 2.847 0.662 2.270 12690 6164 -2367
H -3.761 0.748 -1.033 1377 1089 -1969
H -0.847 -0.178 -2.716 -469 -2051 -2351
H -0.495 1.197 -2.047 554 5258 -203
H 2.272 -1.286 0.965 -1703 1045 143
H 0.624 -1.357 1.640 -988 -624 287

# [SiH3]C1=C[C@@H](S)C1

Energy above the relaxed shape: 1055 meV

14
positions, forces
Si -1.985 1.213 -0.041 2193 1976 -1818
C -0.374 0.293 0.197 -3457 1611 -1357
C -0.255 -0.893 0.757 6314 3088 -2636
C 1.277 -0.793 0.482 480 -2700 -515
S 2.106 -2.248 -0.383 -986 918 -86
C 1.010 0.469 -0.309 315 1545 2301
H -3.044 0.553 0.504 -1942 -1358 1244
H -2.289 1.407 -1.514 204 -133 562
H -1.829 2.579 0.524 -164 -134 28
H -0.701 -1.519 1.327 -3446 -3909 3394
H 1.952 -0.693 1.300 117 365 972
H 1.174 -2.223 -1.360 329 -269 51
H 1.189 0.462 -1.326 83 -391 -2106
H 1.483 1.401 0.073 -42 -610 -35